Computed tautomeric equilibria (gas phase, 298.15 K, ±1.4 to 3 kJ/mol)

tautomer A,tautomer B,ΔH (A to B) (kJ/mol),ΔG (A to B) (kJ/mol)
CC(CS)[N+](=O)[O-],CC(CS)=[N+]([O-])O,45,42
Cc1c(C(N)=O)cccc1-c1ccccc1,Cc1c(C(=N)O)cccc1-c1ccccc1,49,50